Electron affinities of radicals, computed (isolated molecules, 298.15 K, from a machine-learned potential, ±0.5 kcal/mol)

radical: anion, electron affinity (kcal/mol)
- CCC1CCS[N]1: CCC1CCS[N-]1, 18.1
- [NH]CCC(=O)CC1CC1: [NH-]CCC(=O)CC1CC1, 29.3
- NCCC(=O)[CH]C1CC1: NCCC(=O)[CH-]C1CC1, 40.0
- CCCNC(=O)[CH]CO: CCCNC(=O)[CH-]CO, 40.7
- NC[CH]C(=O)CC1CC1: NC[CH-]C(=O)CC1CC1, 44.3
- C=C(C)C(CO)=N[O]: C=C(C)C(CO)=N[O-], 51.6
- CCC[N]C(=O)CCO: CCC[N-]C(=O)CCO, 71.3